## Computed conformers (gas phase, atoms numbered as in the SMILES, hydrogens last, machine-learned potential, ±0.4 kJ/mol)

### CC(C)(C)CSSCC1CCC1

conformer	shape	ΔE (kJ/mol)
1	C1-C2-C5-S6 -61°; C2-C5-S6-S7 -92°; C5-S6-S7-C8 -94°; S6-S7-C8-C9 68°; S7-C8-C9-C10 169°	0.00
2	C1-C2-C5-S6 60°; C2-C5-S6-S7 -94°; C5-S6-S7-C8 -87°; S6-S7-C8-C9 -67°; S7-C8-C9-C10 -171°	1.82
3	C1-C2-C5-S6 178°; C2-C5-S6-S7 178°; C5-S6-S7-C8 -95°; S6-S7-C8-C9 66°; S7-C8-C9-C10 169°	2.60
4	C1-C2-C5-S6 61°; C2-C5-S6-S7 -179°; C5-S6-S7-C8 86°; S6-S7-C8-C9 70°; S7-C8-C9-C10 173°	3.54
5	C1-C2-C5-S6 -180°; C2-C5-S6-S7 -178°; C5-S6-S7-C8 86°; S6-S7-C8-C9 77°; S7-C8-C9-C10 -75°	6.33

### NN1CC[C@@H](c2ccccc2)C1

conformer	shape	ΔE (kJ/mol)
1	H13-N1-N2-C3 80°; C4-C5-C6-C7 67°	0.00
2	H13-N1-N2-C3 -79°; C4-C5-C6-C7 -111°	0.44
3	H13-N1-N2-C3 -36°; C4-C5-C6-C7 52°	1.74
4	H13-N1-N2-C3 -36°; C4-C5-C6-C7 138°	5.61
5	H13-N1-N2-C3 164°; C4-C5-C6-C7 138°	6.17

### COCC(=O)OCOc1ccccc1

conformer	shape	ΔE (kJ/mol)
1	C1-O2-C3-C4 72°; O2-C3-C4-O5 -162°; C3-C4-O6-C7 -175°; C4-O6-C7-O8 84°; O6-C7-O8-C9 72°	0.00
2	C1-O2-C3-C4 75°; O2-C3-C4-O5 0°; C3-C4-O6-C7 -174°; C4-O6-C7-O8 82°; O6-C7-O8-C9 74°	0.26
3	C1-O2-C3-C4 73°; O2-C3-C4-O5 5°; C3-C4-O6-C7 -174°; C4-O6-C7-O8 85°; O6-C7-O8-C9 76°	0.32
4	C1-O2-C3-C4 74°; O2-C3-C4-O5 -1°; C3-C4-O6-C7 175°; C4-O6-C7-O8 -128°; O6-C7-O8-C9 74°	1.38
5	C1-O2-C3-C4 -75°; O2-C3-C4-O5 3°; C3-C4-O6-C7 -180°; C4-O6-C7-O8 180°; O6-C7-O8-C9 77°	4.11

### SCCc1cccc(S)c1

conformer	shape	ΔE (kJ/mol)
1	H11-S1-C2-C3 -63°; S1-C2-C3-C4 66°; C2-C3-C4-C5 78°; C7-C8-S9-H19 -178°	0.00
2	H11-S1-C2-C3 61°; S1-C2-C3-C4 -66°; C2-C3-C4-C5 103°; C7-C8-S9-H19 2°	0.50
3	H11-S1-C2-C3 -62°; S1-C2-C3-C4 65°; C2-C3-C4-C5 -103°; C7-C8-S9-H19 178°	0.74
4	H11-S1-C2-C3 -62°; S1-C2-C3-C4 -176°; C2-C3-C4-C5 90°; C7-C8-S9-H19 3°	2.98
5	H11-S1-C2-C3 63°; S1-C2-C3-C4 176°; C2-C3-C4-C5 91°; C7-C8-S9-H19 3°	3.11

### CC(=O)[C@@](CO)(/N=N/c1ccccc1)c1nccn1CCO

conformer	shape	ΔE (kJ/mol)
1	C1-C2-C4-C5 28°; C2-C4-C5-O6 -65°; C4-C5-O6-H28 -57°; C2-C4-N7-N8 -48°; N7-N8-C9-C10 -160°; hydrogen bond O6-H···N16 1.90 Å	0.00
2	C1-C2-C4-C5 52°; C2-C4-C5-O6 177°; C4-C5-O6-H28 68°; C2-C4-N7-N8 118°; N7-N8-C9-C10 156°; hydrogen bond O6-H···N16 2.05 Å; hydrogen bond O22-H···N8 2.04 Å	0.68
3	C1-C2-C4-C5 50°; C2-C4-C5-O6 -179°; C4-C5-O6-H28 67°; C2-C4-N7-N8 140°; N7-N8-C9-C10 -164°; hydrogen bond O6-H···N16 2.07 Å	1.68
4	C1-C2-C4-C5 52°; C2-C4-C5-O6 -66°; C4-C5-O6-H28 -62°; C2-C4-N7-N8 138°; N7-N8-C9-C10 -168°; hydrogen bond O6-H···N16 1.95 Å	3.16
5	C1-C2-C4-C5 -178°; C2-C4-C5-O6 176°; C4-C5-O6-H28 -79°; C2-C4-N7-N8 -108°; N7-N8-C9-C10 3°; hydrogen bond O6-H···N8 2.24 Å	13.86

### C=C(Cl)/C=C/C#CC

conformer	shape	ΔE (kJ/mol)
1	C1-C2-C4-C5 -180°	0.00
2	C1-C2-C4-C5 35°	12.39